Calculated isomers (isolated molecules, 298.15 K, ±0.3 kcal/mol):

C7H11FN4S2

{"isomer": "C=C[C@H](SC)c1nnnn1[C@H](F)SC", "delta_h_relative_to_the_lowest_isomer_listed_kcal_per_mol": 0.0}
{"isomer": "C=C[C@H](SC)c1nnnn1[C@@H](F)SC", "delta_h_relative_to_the_lowest_isomer_listed_kcal_per_mol": 0.2}

C8H8Br2

{"isomer": "BrCCc1cccc(Br)c1", "delta_h_relative_to_the_lowest_isomer_listed_kcal_per_mol": 0.0}
{"isomer": "BrC(Br)Cc1ccccc1", "delta_h_relative_to_the_lowest_isomer_listed_kcal_per_mol": 2.3}